## Calculated heats of reaction (gas phase, 298.15 K, from a machine-learned potential, ±0.7 kcal/mol)

| reaction | heat of reaction (kcal/mol) | Gibbs energy of reaction (kcal/mol) |
| --- | --- | --- |
| O=C(O)CC=NC(=O)CCl + ClCl (chlorine) -> O=C(CCl)N=CC(Cl)C(=O)O + Cl (hydrogen chloride) | -22.5 | -21.8 |
| CC(C)(C[N+](=O)[O-])[N+](=O)[O-] + 3 [H][H] (hydrogen) -> CC(C)(CN)[N+](=O)[O-] + 2 O (water) | -107.8 | -104.3 |
| CC(CN)Oc1ccccc1 + O[N+](=O)[O-] (nitric acid) -> CC(CN)Oc1cccc([N+](=O)[O-])c1 + O (water) | -30.7 | -29.2 |
| C1CCc2n[nH]nc2C1 + ClCl (chlorine) -> ClC1CCc2n[nH]nc2C1 + Cl (hydrogen chloride) | -31.0 | -30.7 |
| CN(C)C1CCCC1c1ccccc1 + ClCl (chlorine) -> CN(C)C1CCC(Cl)C1c1ccccc1 + Cl (hydrogen chloride) | -31.3 | -30.7 |